Reaction thermochemistry (computed, isolated molecules, 298.15 K, from a machine-learned potential, ±3 kJ/mol)

reaction	reaction enthalpy (kJ/mol)	Gibbs energy of reaction (kJ/mol)
CC(CCCN)P(C)(C)=O + ClCl = CC(CC(Cl)CN)P(C)(C)=O + Cl	-135	-135
CC(CCCN)P(C)(C)=O + C = CC(C)P(C)(C)=O + CCCN	15	-1
COCCC(O)C(C)(C)C = COCCC(=O)C(C)(C)C + [H][H]	66	26
COCCC(O)C(C)(C)C = COCC=CC(C)(C)C + O	52	2
OCc1cnsc1 + C = CO + Cc1cnsc1	17	8
OCc1cnsc1 = O=Cc1cnsc1 + [H][H]	62	28
O=C(CC(F)F)OCc1ccco1 + ClCl = O=C(CC(F)F)OCc1cc(Cl)co1 + Cl	-108	-106
O=C(CC(F)F)OCc1ccco1 + O[N+](=O)[O-] = O=C(CC(F)F)OCc1occc1[N+](=O)[O-] + O	-109	-102